Enthalpies of isomers (calculated, gas phase, 298.15 K):

C6H11NO2 (±0.8 kJ/mol)

isomer: ΔH relative to the lowest isomer listed (kJ/mol)
N[C@@H]1C[C@@H](O)CCC1=O: 0.0
N[C@@H]1C[C@H](O)CCC1=O: 1.4

C6H10N2O4 (±2 kJ/mol)

CC(=O)CN[C@@H](C(N)=O)C(=O)O: 0.0
N[C@@H](C(=O)NCC(=O)O)[C@@H]1CO1: 120.8

C8H12N2O (±2 kJ/mol)

CC(C)(C)c1ccnc(O)n1: 0.0
CCOc1ccnc(CN)c1: 92.6
COCNc1cccc(N)c1: 96.9
CCOc1cccc(NN)c1: 173.8
N#CCC(=N)OCC1CCC1: 191.5
C#CC/C=C/N(C)CC(N)=O: 255.6
C#CCNC(=O)NCC1CC1: 264.0
C=CO[C@@H](/C=C/C#N)N(C)C: 264.4

C10H11NO4 (±3 kJ/mol)

O=C(O)C(NCc1ccccc1)C(=O)O: 0.0
CC(=O)Oc1ccc(C(N)=O)cc1CO: 6.7
COc1cccc(NC(=O)CC(=O)O)c1: 20.5
CC(=O)OCOc1cccc(C(N)=O)c1: 23.2
CC(=O)Oc1cccc(OCC(N)=O)c1: 43.6
CC(=O)NCC(=O)/C=C(\O)c1ccco1: 99.3
CCOC(=O)c1c(C=O)cccc1NO: 231.7
COC(=O)c1cccc(CC[N+](=O)[O-])c1: 301.7
CO/C=N/OC(=O)COc1ccccc1: 314.4
COC(=O)[C@@H](COc1ccccc1)N=O: 346.2
CC(=O)COCc1ccc([N+](=O)[O-])cc1: 398.1
O=[N+]([O-])c1ccc([C@@H]2O[C@H]2CCO)cc1: 455.2

C5H4F3NO2 (±0.9 kJ/mol)

O=C/C=C/C=N/OC(F)(F)F: 0.0
O=C/C=C/C=N\OC(F)(F)F: 4.6
O=C/C=C\C=N\OC(F)(F)F: 10.5
O=C/C=C\C=N/OC(F)(F)F: 17.0

C4H5F2N5O (±2 kJ/mol)

C=CN(c1nnn[nH]1)C(O)(F)F: 0.0
O/N=C(\Cn1ncnn1)C(F)F: 147.7

C9H10FN (±0.9 kJ/mol)

FCC/C=C/c1ccncc1: 0.0
FCC/C=C\c1ccncc1: 7.3

C5H8BrNO3 (±1.9 kJ/mol)

CC(=O)OCNC(=O)CBr: 0.0
NC(=O)[C@@H](O)CC(=O)CBr: 22.9
COC(=O)CNC(=O)CBr: 23.7
COCCC(=O)O/N=C\Br: 290.0
O=[N+]([O-])C1(Br)CCOCC1: 358.8